Geometry (computed, isolated molecules, Å, at the energy minimum):

41
C14H20F3NO2S
S -0.2689 3.1043 -2.0282
H 2.4383 2.6620 -0.1966
H -2.8824 -2.0141 2.8894
O 0.4683 1.6366 0.6200
O 1.1597 0.8787 -1.3960
H -1.6056 -3.8960 3.8050
H -1.9753 -0.3223 1.4951
H 1.9624 5.0019 -2.0793
H -0.1463 -3.3531 2.9863
H -1.3318 -4.0389 -0.4864
H -1.2405 -5.1967 1.7153
C 1.3021 2.1957 -1.9428
N 0.0529 -0.9692 1.5305
C -0.7728 -1.2358 -0.7102
H -2.6499 -2.0706 0.0145
C 1.7934 4.4936 -1.1308
C -1.2343 -3.3943 2.9104
H 2.2889 5.0610 -0.3429
C -1.3894 -1.2490 1.5736
C 1.7759 1.8919 -3.3679
F 2.8688 1.1247 -3.3548
H 1.3346 -1.2723 -0.1208
C 0.6757 0.7303 -0.1441
H -2.7098 -4.2429 1.5924
C -1.0732 -3.4824 0.4167
C 2.3291 3.0677 -1.1975
H -0.4412 -1.8112 -1.5721
F 2.0902 3.0188 -4.0073
H 0.0184 -3.4627 0.4783
C -1.7898 -1.9770 2.8479
H -0.2397 5.3004 -1.1037
C -1.5930 -2.0515 0.2880
H 0.2779 -0.1571 2.0909
H -1.4624 -1.3951 3.7124
F 0.8456 1.2576 -4.0774
H 0.0829 4.0655 0.1416
C 0.4223 -0.7310 0.1402
C -1.6190 -4.1753 1.6593
H 3.2950 3.0133 -1.6961
C 0.2973 4.3829 -0.8758
H -1.3541 -0.3882 -1.0772
SMILES: O=C(O[C@]1(C(F)(F)F)CCCS1)[C@@H]1C[C@H]2CCCC[C@H]2N1

41
C14H20F3NO2S
H -0.3263 -4.7850 -0.9948
H 2.3871 2.4698 -0.5232
C 1.3329 2.2421 -0.7319
O -0.7662 -0.9051 -1.1089
C 0.2012 -4.1435 1.3896
F 1.3708 -4.5498 0.8904
C 0.2400 -1.0640 -0.4678
C -0.8964 -3.8658 -0.8738
C -3.0298 -2.8839 -0.2103
C 0.8535 4.6585 -0.6152
H 0.3861 5.5075 -1.1150
H 1.2512 3.5546 -2.4427
H 0.6124 0.1449 1.7501
C 1.3562 -0.0611 -0.3305
C 0.7407 3.4064 -1.4904
H 1.9122 4.9078 -0.4984
F -0.5493 -5.2294 1.5754
H -0.3117 3.1960 -1.7087
C 1.2192 0.6941 1.0315
H -4.0452 -3.0586 0.1367
C 0.6320 2.0295 0.6036
H 0.3745 0.8420 -1.8446
H -2.6220 -4.9911 -0.2343
H 2.2092 0.8377 1.4668
O 0.5159 -2.1633 0.2638
C 0.2312 4.4668 0.7701
H -0.8502 4.3428 0.6604
F 0.4383 -3.5941 2.5783
S -1.9977 -2.5356 1.2378
H 0.2828 3.1039 2.4550
H -0.4348 1.8894 0.3864
H -3.0042 -2.0277 -0.8800
C -2.3998 -4.1159 -0.8435
N 1.2835 0.9410 -1.4020
C 0.7917 3.2422 1.4995
H 2.2976 -0.6089 -0.3640
H -2.7879 -4.2880 -1.8474
H 1.8537 3.3930 1.7190
H -0.6446 -3.1987 -1.6925
H 0.3852 5.3653 1.3691
C -0.4934 -3.1654 0.4362
SMILES: O=C(O[C@]1(C(F)(F)F)CCCS1)[C@@H]1C[C@H]2CCCC[C@@H]2N1

41
C13H18N4O4S2
C -0.5876 -1.7077 -1.1874
H 2.4304 -0.1527 -1.7833
H 2.3332 -4.3725 -1.8423
O 0.2824 2.6537 2.1489
O -0.0118 0.8509 3.4677
H -1.6100 0.3044 0.3362
H 0.8253 -0.8991 2.9799
O -2.1251 0.8772 -1.0435
H -1.5449 3.2660 -2.2047
C -1.2331 1.2089 -1.8293
C 0.7380 -3.5168 -2.9553
N 0.8827 -0.2604 0.1979
S -1.4612 4.4875 3.7971
C 0.0999 -0.0181 1.1711
C 1.6131 -3.5627 -1.7125
H 3.3473 -2.3217 -1.9577
N -2.3141 4.5855 5.1943
O -1.2181 0.1131 1.2314
H -0.3241 -2.4230 -0.4127
C -0.1824 2.1210 3.1266
C -1.0284 2.8631 4.0946
C 1.7228 -0.9747 -1.9139
H -2.7196 3.2611 6.7445
H 1.7440 0.5149 2.4045
H 0.6169 0.9949 -2.5564
H 1.0054 -3.8463 -0.8544
N -0.0313 0.6124 -1.8906
H 2.6111 -2.1757 -0.3776
H 0.4150 -4.5207 -3.2240
C -1.4579 2.3488 -2.7837
N -1.5161 2.4107 5.2219
C 0.4503 -0.5698 -1.1615
H -1.5820 -1.3376 -0.9578
H -0.6623 2.4579 -3.5161
H 1.4835 -1.0490 -2.9769
C 2.3877 -2.2616 -1.4412
S -0.8006 -2.5405 -2.7702
H 1.2985 -3.1103 -3.7978
C -2.2275 3.4176 5.7974
H -2.4033 2.1837 -3.2939
C 0.7539 0.0877 2.5306
SMILES: CC(=O)N[C@]1(/N=C(\O)COC(=O)c2ncns2)CCCCSC1

17
C6H6O3S2
O -1.6707 -1.8475 -1.2092
C -0.6268 0.2951 -0.2328
O 0.6606 -1.2612 -1.8564
H 0.3826 3.3087 0.8239
H 0.4204 -3.2331 0.1518
S -0.3822 -1.3214 -0.8760
S -1.8530 2.3281 0.6705
C -1.8861 0.7346 0.0638
C -0.1587 2.4205 0.5428
H -2.8067 0.1912 -0.0676
C 0.3883 1.2682 0.0396
O 2.6294 1.9989 0.1357
C 0.2336 -2.2235 0.5115
H 1.1591 -1.7671 0.8535
H 2.1832 0.2034 -0.6627
C 1.8464 1.1318 -0.1826
H -0.5195 -2.2267 1.2940
SMILES: CS(=O)(=O)c1cscc1C=O

16
C6H7NS2
H 3.8754 0.4938 0.2950
C -0.0529 -0.5502 0.0601
C 1.6572 1.1216 0.0203
H 2.0460 -0.9822 0.2918
C -2.2475 -2.1895 0.0435
H -1.4684 2.3244 -0.3900
C -0.6611 1.6197 -0.2394
H -2.6850 -1.5669 0.8172
H -2.5204 -1.8031 -0.9332
S -0.4616 -2.2515 0.2205
H -2.5871 -3.2171 0.1497
C 0.6438 2.0670 -0.1761
N -1.0268 0.3348 -0.1255
H 0.8700 3.1185 -0.2751
C 1.3036 -0.2109 0.1396
S 3.3148 1.6917 0.1016
SMILES: CSc1cc(S)ccn1